## Computed conformers (gas phase, atoms numbered as in the SMILES, hydrogens last, machine-learned potential, ±0.1 kcal/mol)

### C#CCc1nccc(-c2ccncc2)n1

conformer	shape	energy above the lowest (kcal/mol)
1	C2-C3-C4-N5 95°; C7-C8-C9-C10 -158°	0.00
2	C2-C3-C4-N5 -96°; C7-C8-C9-C10 23°	0.16

### C#CCc1nccc([C@@H]2CO2)n1

conformer	shape	energy above the lowest (kcal/mol)
1	C2-C3-C4-N5 -92°; C7-C8-C9-C10 54°	0.00
2	C2-C3-C4-N5 -102°; C7-C8-C9-C10 54°	0.01
3	C2-C3-C4-N5 -86°; C7-C8-C9-C10 55°	0.02
4	C2-C3-C4-N5 105°; C7-C8-C9-C10 55°	0.09
5	C2-C3-C4-N5 86°; C7-C8-C9-C10 55°	0.09